Tautomeric equilibria (calculated, gas phase, 298.15 K, from a machine-learned potential, ±1.9 kJ/mol)

| tautomer A | tautomer B | ΔH (A to B) (kJ/mol) | ΔG (A to B) (kJ/mol) | B at equilibrium (%) |
| --- | --- | --- | --- | --- |
| CCc1cc(OC)n[nH]1 | CCc1cc(OC)[nH]n1 | 9.0 | 9.0 | 3 |
| CCc1cc(S(C)(=O)=O)[nH]n1 | CCc1cc(S(C)(=O)=O)n[nH]1 | 1.6 | 1.7 | 34 |
| CCc1cc(SC)[nH]n1 | CCc1cc(SC)n[nH]1 | -0.9 | -0.1 | 51 |
| CCc1cc([N+](=O)[O-])[nH]n1 | CCc1cc([N+](=O)[O-])n[nH]1 | 0.9 | 0.0 | 50 |
| CCc1cc([N+](=O)[O-])[nH]n1 | CCC1=CC([N+](=O)[O-])N=N1 | 119.0 | 117.3 | <1 |
| CCc1cc([N+](=O)[O-])[nH]n1 | CCC1=CC(=[N+]([O-])O)N=N1 | 101.3 | 102.4 | <1 |
| CCc1cc([N+](=O)[O-])n[nH]1 | CCC1=CC([N+](=O)[O-])N=N1 | 118.2 | 117.3 | <1 |
| CCc1cc([N+](=O)[O-])n[nH]1 | CCC1=CC(=[N+]([O-])O)N=N1 | 100.4 | 102.4 | <1 |
| CCc1cc([N+](=O)[O-])n[nH]1 | CCc1cc([N+](=O)[O-])[nH]n1 | -0.9 | 0.0 | 50 |
| CN(C)c1cc(-c2ccccc2)n[nH]1 | CN(C)c1cc(-c2ccccc2)[nH]n1 | -7.1 | -7.3 | 95 |
| CN(C)c1cc(Br)n[nH]1 | CN(C)c1cc(Br)[nH]n1 | -5.0 | -5.1 | 89 |
| CN(C)c1cc(C#N)[nH]n1 | CN(C)c1cc(C#N)n[nH]1 | 5.0 | 5.3 | 10 |